**Computed reaction energies (gas phase, 298.15 K, from a machine-learned potential, ±0.03 eV)**

reaction: type, ΔH (eV)
O=C1C=C(F)C(=O)O1 + Cl (hydrogen chloride) -> O=C1OC(=O)C(Cl)C1F: addition of hydrogen chloride to the C=C bond, -0.239
O=C1C=C(F)C(=O)O1 + [H][H] (hydrogen) -> O=C1CC(F)C(=O)O1: hydrogenation of the C=C bond, -1.181
O=C1C=C(F)C(=O)O1 + O (water) -> O=C1OC(=O)C(F)C1O: addition of water to the C=C bond, -0.229
O=C1C=C(F)C(=O)O1 + Cl (hydrogen chloride) -> O=C1CC(F)(Cl)C(=O)O1: addition of hydrogen chloride to the C=C bond, -0.453
O=C1C=C(F)C(=O)O1 + BrBr (bromine) -> O=C1OC(=O)C(F)(Br)C1Br: addition of bromine to the C=C bond, -0.685
O=C1C=C(F)C(=O)O1 + Br (hydrogen bromide) -> O=C1OC(=O)C(Br)C1F: addition of hydrogen bromide to the C=C bond, -0.331
O=C1C=C(F)C(=O)O1 + Br (hydrogen bromide) -> O=C1CC(F)(Br)C(=O)O1: addition of hydrogen bromide to the C=C bond, -0.502
O=C1C=C(F)C(=O)O1 + O (water) -> O=C1CC(O)(F)C(=O)O1: addition of water to the C=C bond, -0.791
O=C1C=C(OC(F)(F)F)C(=O)O1 + [H][H] (hydrogen) -> O=C1CC(OC(F)(F)F)C(=O)O1: hydrogenation of the C=C bond, -1.149
O=C1C=C(OC(F)(F)F)C(=O)O1 + BrBr (bromine) -> O=C1OC(=O)C(Br)(OC(F)(F)F)C1Br: addition of bromine to the C=C bond, -0.536
O=C1C=C(OC(F)(F)F)C(=O)O1 + Cl (hydrogen chloride) -> O=C1CC(Cl)(OC(F)(F)F)C(=O)O1: addition of hydrogen chloride to the C=C bond, -0.260
O=C1C=C(OC(F)(F)F)C(=O)O1 + Br (hydrogen bromide) -> O=C1OC(=O)C(OC(F)(F)F)C1Br: addition of hydrogen bromide to the C=C bond, -0.294
O=C1C=C(OC(F)(F)F)C(=O)O1 + Br (hydrogen bromide) -> O=C1CC(Br)(OC(F)(F)F)C(=O)O1: addition of hydrogen bromide to the C=C bond, -0.326
O=C1C=C(OC(F)(F)F)C(=O)O1 + O (water) -> O=C1CC(O)(OC(F)(F)F)C(=O)O1: addition of water to the C=C bond, -0.541
O=C1C=C(OC(F)(F)F)C(=O)O1 + Cl (hydrogen chloride) -> O=C1OC(=O)C(OC(F)(F)F)C1Cl: addition of hydrogen chloride to the C=C bond, -0.198
O=C1C=C(OC(F)(F)F)C(=O)O1 + O (water) -> O=C1OC(=O)C(OC(F)(F)F)C1O: addition of water to the C=C bond, -0.185
O=C1C=C([N+](=O)[O-])C(=O)O1 + Br (hydrogen bromide) -> O=C1CC(Br)([N+](=O)[O-])C(=O)O1: addition of hydrogen bromide to the C=C bond, -0.621
O=C1C=C([N+](=O)[O-])C(=O)O1 + Cl (hydrogen chloride) -> O=C1CC(Cl)([N+](=O)[O-])C(=O)O1: addition of hydrogen chloride to the C=C bond, -0.546
O=C1C=C([N+](=O)[O-])C(=O)O1 + BrBr (bromine) -> O=C1OC(=O)C(Br)([N+](=O)[O-])C1Br: addition of bromine to the C=C bond, -0.752
O=C1C=C([N+](=O)[O-])C(=O)O1 + 3 [H][H] (hydrogen) -> NC1=CC(=O)OC1=O + 2 O (water): reduction of the nitro group with hydrogen, -5.706
O=C1C=C([N+](=O)[O-])C(=O)O1 + Br (hydrogen bromide) -> O=C1OC(=O)C([N+](=O)[O-])C1Br: addition of hydrogen bromide to the C=C bond, -0.640
O=C1C=C([N+](=O)[O-])C(=O)O1 + [H][H] (hydrogen) -> O=C1CC([N+](=O)[O-])C(=O)O1: hydrogenation of the C=C bond, -1.502
O=C1C=C([N+](=O)[O-])C(=O)O1 + Cl (hydrogen chloride) -> O=C1OC(=O)C([N+](=O)[O-])C1Cl: addition of hydrogen chloride to the C=C bond, -0.516
O=C1C=C([N+](=O)[O-])C(=O)O1 + O (water) -> O=C1OC(=O)C([N+](=O)[O-])C1O: addition of water to the C=C bond, -0.540